# Computed conformers (gas phase, atoms numbered as in the SMILES, hydrogens last, ±0.4 kJ/mol)

## COC(CCC#N)(OC)c1ccc(C)cc1

conformer	shape	energy above the lowest (kJ/mol)
1	C1-O2-C3-C4 179°; O2-C3-C4-C5 177°; C3-C4-C5-C6 -177°; O2-C3-O8-C9 -58°; O2-C3-C10-C11 -134°	0.0
2	C1-O2-C3-C4 180°; O2-C3-C4-C5 -176°; C3-C4-C5-C6 -72°; O2-C3-O8-C9 -56°; O2-C3-C10-C11 46°	2.2
3	C1-O2-C3-C4 63°; O2-C3-C4-C5 60°; C3-C4-C5-C6 -74°; O2-C3-O8-C9 -59°; O2-C3-C10-C11 -13°	2.4
4	C1-O2-C3-C4 179°; O2-C3-C4-C5 177°; C3-C4-C5-C6 82°; O2-C3-O8-C9 -57°; O2-C3-C10-C11 -135°	5.5
5	C1-O2-C3-C4 -173°; O2-C3-C4-C5 -70°; C3-C4-C5-C6 66°; O2-C3-O8-C9 -60°; O2-C3-C10-C11 -153°	10.3

## COc1ccc([C@](O)(CC(F)F)OC)cc1

conformer	shape	energy above the lowest (kJ/mol)
1	C1-O2-C3-C4 -180°; C5-C6-C7-O8 -165°; C6-C7-O8-H22 -167°; C6-C7-C9-C10 -170°; C7-C9-C10-F11 -178°	0.0
2	C1-O2-C3-C4 -179°; C5-C6-C7-O8 -168°; C6-C7-O8-H22 -163°; C6-C7-C9-C10 67°; C7-C9-C10-F11 78°	7.4
3	C1-O2-C3-C4 0°; C5-C6-C7-O8 -138°; C6-C7-O8-H22 52°; C6-C7-C9-C10 -58°; C7-C9-C10-F11 -72°	11.0
4	C1-O2-C3-C4 0°; C5-C6-C7-O8 -152°; C6-C7-O8-H22 -174°; C6-C7-C9-C10 -67°; C7-C9-C10-F11 -164°	14.8

## CS/C=C/N(C)CC(C)(C)C

conformer	shape	energy above the lowest (kJ/mol)
1	C1-S2-C3-C4 -110°; C3-C4-N5-C6 2°; C4-N5-C7-C8 88°; N5-C7-C8-C9 61°	0.0
2	C1-S2-C3-C4 -109°; C3-C4-N5-C6 -4°; C4-N5-C7-C8 -90°; N5-C7-C8-C9 -179°	0.3
3	C1-S2-C3-C4 -106°; C3-C4-N5-C6 -5°; C4-N5-C7-C8 -95°; N5-C7-C8-C9 -179°	0.5
4	C1-S2-C3-C4 -110°; C3-C4-N5-C6 162°; C4-N5-C7-C8 -106°; N5-C7-C8-C9 63°	3.9